Deprotonation enthalpies of CCOC(=O)C(O)C=O (calculated, isolated molecules, 298.15 K, ±2 kJ/mol):

| ion formed | atom | deprotonation enthalpy (kJ/mol) |
| --- | --- | --- |
| CCOC(=O)[C-](O)C=O | C | 1410 |
| CCOC(=O)C([O-])C=O | O | 1496 |